# Isomers of C56 with a closed shell (machine-learned potential, ±17 kJ/mol), computed

cage,pairs of pentagons that share an edge,roundness (shortest over longest axis),energy above the lowest C56 cage with a closed shell (kJ/mol)
C56 no. 883,6,0.77,209
C56 no. 809,6,0.82,231
C56 no. 769,6,0.72,282
C56 no. 551,8,0.82,340
C56 no. 231,8,0.68,408
C56 no. 236,8,0.70,424
C56 no. 632,8,0.71,425
C56 no. 482,8,0.75,446
C56 no. 692,8,0.70,450
C56 no. 388,9,0.74,475
C56 no. 435,9,0.67,494
C56 no. 348,9,0.68,532
C56 no. 265,9,0.63,545
C56 no. 132,10,0.64,557
C56 no. 278,10,0.67,571
C56 no. 305,10,0.61,640
C56 no. 164,11,0.59,726
C56 no. 194,12,0.57,734
C56 no. 910,15,0.68,872
C56 no. 9,14,0.55,946